# Calculated vibrations (gas phase, harmonic)

## C=CCC[C@H](CN)CC(C)=O, C9H17NO

Harmonic vibrations (cm^-1): 47, 58, 62, 96, 120, 130, 143, 155, 214, 250, 280, 315, 323, 390, 433, 453, 493, 532, 606, 660, 775, 817, 850, 856, 896, 934, 947, 964, 986, 1002, 1020, 1038, 1066, 1086, 1107, 1129, 1141, 1182, 1213, 1236, 1261, 1282, 1311, 1322, 1331, 1339, 1375, 1386, 1397, 1411, 1434, 1459, 1461, 1473, 1486, 1488, 1502, 1519, 1656, 1694, 1768, 3002, 3011, 3019, 3021, 3030, 3042, 3046, 3058, 3077, 3084, 3116, 3138, 3146, 3162, 3235, 3495, 3585
Zero-point energy: 156.7 kcal/mol
Entropy at 298.15 K (vibrations below 60 cm^-1 counted as 60): 482.3 J/(mol K)
Rotational constants (GHz): 2.430, 0.438, 0.408

## C=CCC[C@H](CN)CCO, C8H17NO

Harmonic vibrations (cm^-1): 42, 57, 86, 115, 131, 166, 237, 264, 276, 316, 340, 360, 433, 440, 499, 620, 658, 743, 783, 799, 879, 899, 916, 934, 946, 983, 989, 1021, 1034, 1059, 1068, 1082, 1116, 1134, 1166, 1210, 1224, 1264, 1267, 1285, 1319, 1327, 1332, 1360, 1387, 1392, 1407, 1418, 1428, 1460, 1477, 1489, 1502, 1511, 1519, 1523, 1657, 1695, 2981, 2993, 3008, 3012, 3026, 3030, 3053, 3069, 3078, 3080, 3082, 3136, 3145, 3235, 3506, 3530, 3589
Zero-point energy: 155.2 kcal/mol
Entropy at 298.15 K (vibrations below 60 cm^-1 counted as 60): 447.1 J/(mol K)
Rotational constants (GHz): 2.043, 0.642, 0.572